## Acidities (calculated, gas phase, 298.15 K, from a machine-learned potential, ±0.5 kcal/mol)

### CS(=O)CCB(O)O

ion formed: atom | deprotonation enthalpy (kcal/mol)
CS(=O)CCB([O-])O: O | 350.4
[CH2-]S(=O)CCB(O)O: C | 363.7
CS(=O)[CH-]CB(O)O: C | 367.8

### CC(=O)NC1CCC(OC(C)=O)CC1

CC(=O)[N-]C1CCC(OC(C)=O)CC1: N | 354.6
[CH2-]C(=O)OC1CCC(NC(C)=O)CC1: C | 362.3
[CH2-]C(=O)NC1CCC(OC(C)=O)CC1: C | 373.5

### O=CCOC(=O)NCCO

O=CCOC(=O)[N-]CCO: N | 343.6
O=C[CH-]OC(=O)NCCO: C | 347.2
O=CCOC(=O)NCC[O-]: O | 357.4

### c1ncc2c(n1)C1NCCCC21

c1ncc2c(n1)C1[N-]CCCC21: N | 377.4